**Reaction enthalpies from bond strengths (calculated, gas phase, 298.15 K, bond dissociation enthalpies in kcal/mol, ±0.6 kcal/mol)**

COC(=O)COc1cccc(C(C)=O)c1 + CCl (chloromethane) → COC(C)=O (methyl acetate) + CC(=O)c1cccc(OCCl)c1: ΔH -4.5 kcal/mol
  broken: C-C in COC(=O)COc1cccc(C(C)=O)c1 89.0, C-Cl in CCl (chloromethane) 83.6
  formed: C-C in COC(C)=O (methyl acetate) 94.5, C-Cl in CC(=O)c1cccc(OCCl)c1 82.6

BrCCCC1CO1 + [H][H] (hydrogen) → CCCC1CO1 + Br (hydrogen bromide): ΔH -13.0 kcal/mol
  broken: C-Br in BrCCCC1CO1 71.6, H-H in [H][H] (hydrogen) 104.1
  formed: C-H in CCCC1CO1 101.5, Br-H in Br (hydrogen bromide) 87.2

CC(C)c1ccccc1C(=O)O + OO (hydrogen peroxide) → CC(C)O (2-propanol) + O=C(O)c1ccccc1O: ΔH -64.9 kcal/mol
  broken: C-C in CC(C)c1ccccc1C(=O)O 98.8, O-O in OO (hydrogen peroxide) 50.1
  formed: C-O in CC(C)O (2-propanol) 95.4, C-O in O=C(O)c1ccccc1O 118.4